# Calculated tautomers (isolated molecules, 298.15 K, machine-learned potential, ±0.5 kcal/mol)

tautomer A: tautomer B | ΔH (A to B) (kcal/mol) | ΔG (A to B) (kcal/mol)
CCOC(=O)CN: CCOC(O)C=N | 21.9 | 22.6
CCOC(=O)CN(C)C: CCOC(O)=CN(C)C | 21.2 | 21.3
CCOC(=O)COC(C)=O: C=C(O)OC=C(O)OCC | 55.3 | 55.7
CCOC(=O)COC(C)=O: CCOC(O)=COC(C)=O | 26.8 | 26.7
CCOC(=O)COC(C)=O: C=C(O)OCC(=O)OCC | 26.6 | 27.4
CCOC(=O)CSC: CCOC(O)=CSC | 24.2 | 24.1
CN(C)CC(=O)OCC#N: CN(C)C=C(O)OCC#N | 20.9 | 21.0
CN(C)CC(=O)OCC1CC1: CN(C)C=C(O)OCC1CC1 | 21.5 | 21.5
CN(C)CC(=O)OCCN: CN(C)C=C(O)OCCN | 20.8 | 21.1
CN(C)CC(=O)OCCl: CN(C)C=C(O)OCCl | 19.2 | 19.0
CN(C)CC(=O)OCF: CN(C)C=C(O)OCF | 20.4 | 20.7
CN(C)CC(=O)OCO: CN(C)C=C(O)OCO | 21.7 | 21.5
CN(C)CC(=O)OCS: CN(C)C=C(O)OCS | 21.4 | 21.1
CN(C)CC(=O)OC[N+](=O)[O-]: CN(C)C=C(O)OC=[N+]([O-])O | 37.4 | 37.1
CN(C)CC(=O)OC[N+](=O)[O-]: CN(C)CC(=O)OC=[N+]([O-])O | 16.8 | 16.1
CN(C)CC(=O)OC[N+](=O)[O-]: CN(C)C=C(O)OC[N+](=O)[O-] | 21.3 | 21.3